# Bonds broken and formed, calculated (gas phase, 298.15 K, bond dissociation enthalpies in kJ/mol, from a machine-learned potential, ±1.9 kJ/mol)

C=CC(F)OC#N + C -> C=CC(C)F + N#CO; broken C-O in C=CC(F)OC#N 229.4, C-H in C 438.0; formed C-C in C=CC(C)F 321.9, O-H in N#CO 359.4; ΔH 667.4 - 681.3 = -13.9 kJ/mol